# Bond lengths and angles (computed, gas phase, atoms numbered as in the SMILES, hydrogens last)

## Cc1n[nH]c2c1[C@H](C#C[C@@H]1Cc3csnc3C1)CNC2

| bond | length (Å) |
| --- | --- |
| C1-C2 | 1.491 |
| C2:N3 | 1.330 |
| N3:N4 | 1.352 |
| N4:C5 | 1.349 |
| C5:C6 | 1.372 |
| C6-C7 | 1.502 |
| C7-C8 | 1.465 |
| C8#C9 | 1.208 |
| C9-C10 | 1.464 |
| C10-C11 | 1.560 |
| C11-C12 | 1.499 |
| C12:C13 | 1.364 |
| C13:S14 | 1.712 |
| S14:N15 | 1.653 |
| N15:C16 | 1.313 |
| C16-C17 | 1.500 |
| C7-C18 | 1.537 |
| C18-N19 | 1.460 |
| N19-C20 | 1.462 |
| C6:C2 | 1.417 |
| C17-C10 | 1.555 |
| C20-C5 | 1.489 |
| C16:C12 | 1.417 |

| angle | value (degrees) |
| --- | --- |
| C1-C2-N3 | 120.4 |
| C1-C2-C6 | 128.9 |
| N3-C2-C6 | 110.6 |
| C2-N3-N4 | 105.0 |
| N3-N4-C5 | 112.6 |
| N4-C5-C6 | 106.5 |
| N4-C5-C20 | 127.8 |
| C6-C5-C20 | 125.6 |
| C5-C6-C7 | 121.5 |
| C5-C6-C2 | 105.2 |
| C7-C6-C2 | 133.3 |
| C6-C7-C8 | 112.7 |
| C6-C7-C18 | 107.6 |
| C8-C7-C18 | 110.6 |

## Cc1n[nH]c2c1[C@H]([C@H](O)C1CCC1)C[C@H](S(C)(=O)=O)C2

| bond | length (Å) |
| --- | --- |
| C1-C2 | 1.493 |
| C2:N3 | 1.330 |
| N3:N4 | 1.349 |
| N4:C5 | 1.348 |
| C5:C6 | 1.377 |
| C6-C7 | 1.502 |
| C7-C8 | 1.537 |
| C8-O9 | 1.419 |
| C8-C10 | 1.507 |
| C10-C11 | 1.544 |
| C11-C12 | 1.545 |
| C12-C13 | 1.545 |
| C7-C14 | 1.537 |
| C14-C15 | 1.527 |
| C15-S16 | 1.788 |
| S16-C17 | 1.768 |
| S16=O18 | 1.436 |
| S16=O19 | 1.435 |
| C15-C20 | 1.533 |
| C6:C2 | 1.422 |
| C13-C10 | 1.545 |
| C20-C5 | 1.488 |

| angle | value (degrees) |
| --- | --- |
| C1-C2-N3 | 119.4 |
| C1-C2-C6 | 129.7 |
| N3-C2-C6 | 110.9 |
| C2-N3-N4 | 105.0 |
| N3-N4-C5 | 112.8 |
| N4-C5-C6 | 106.7 |
| N4-C5-C20 | 126.5 |
| C6-C5-C20 | 126.8 |
| C5-C6-C7 | 122.9 |
| C5-C6-C2 | 104.6 |
| C7-C6-C2 | 132.5 |
| C6-C7-C8 | 111.2 |
| C6-C7-C14 | 109.5 |
| C8-C7-C14 | 111.1 |